Calculated geometry and vibrations of C#Cc1nnn([C@](OC)(OCc2ncsn2)[C@@H](O)NCCO)n1, C11H15N7O4S (isolated molecules, Å, at the energy minimum)

38
C11H15N7O4S
C -3.653 -0.034 4.240
C -2.536 -0.008 3.793
C -1.213 0.022 3.277
N -0.098 -0.087 4.042
N 0.909 -0.027 3.215
N 0.393 0.139 2.008
C 1.201 0.108 0.768
O 2.541 0.167 1.068
C 3.020 1.379 1.667
O 0.725 1.193 0.057
C 1.253 1.333 -1.263
C 0.270 2.156 -2.026
N -0.852 1.567 -2.545
C -1.561 2.489 -3.141
S -0.831 4.024 -3.044
N 0.453 3.446 -2.195
C 0.999 -1.272 0.086
O 1.103 -2.291 1.069
N -0.242 -1.310 -0.589
C -0.504 -2.523 -1.352
C -1.684 -2.280 -2.271
O -1.429 -1.278 -3.227
N -0.929 0.160 1.985
H -4.639 -0.056 4.634
H 4.077 1.426 1.427
H 2.506 2.241 1.247
H 2.877 1.345 2.743
H 2.217 1.839 -1.230
H 1.346 0.365 -1.748
H -2.494 2.292 -3.645
H 1.806 -1.392 -0.641
H 1.974 -2.235 1.475
H -1.003 -1.090 0.043
H 0.379 -2.736 -1.959
H -0.694 -3.393 -0.716
H -2.566 -2.033 -1.667
H -1.909 -3.192 -2.821
H -1.209 -0.456 -2.766

Harmonic vibrations (cm^-1): 26, 34, 38, 44, 57, 63, 87, 93, 108, 111, 121, 132, 156, 169, 190, 202, 232, 252, 273, 299, 310, 330, 334, 356, 368, 375, 421, 459, 494, 516, 524, 558, 594, 621, 641, 648, 651, 685, 690, 710, 718, 749, 761, 770, 816, 845, 863, 879, 895, 920, 957, 985, 1012, 1032, 1044, 1051, 1082, 1084, 1110, 1127, 1155, 1168, 1175, 1185, 1204, 1228, 1240, 1245, 1256, 1269, 1270, 1278, 1322, 1356, 1359, 1374, 1383, 1388, 1400, 1402, 1427, 1438, 1456, 1476, 1492, 1493, 1503, 1506, 1509, 1529, 1535, 1547, 2198, 2986, 3011, 3039, 3063, 3072, 3074, 3095, 3140, 3152, 3168, 3235, 3463, 3516, 3689, 3799
Zero-point energy: 180.0 kcal/mol
Entropy at 298.15 K (vibrations below 60 cm^-1 counted as 60): 663.7 J/(mol K)
Rotational constants (GHz): 0.293, 0.164, 0.155